# Bond strengths of CS(=O)(=O)CCl, computed (isolated molecules, 298.15 K, ±0.4 kcal/mol)

bond: radicals formed | bond dissociation enthalpy (kcal/mol)
C-H: [CH2]S(=O)(=O)CCl + hydrogen atom ([H]) | 104.9
C-H: CS(=O)(=O)[CH]Cl + hydrogen atom ([H]) | 98.0
C-Cl: [CH2]S(C)(=O)=O + chlorine atom ([Cl]) | 82.4
C-S: methyl radical ([CH3]) + O=[S](=O)CCl | 73.7
C-S: C[S](=O)=O + [CH2]Cl | 65.6